**Bond strengths (computed, gas phase, 298.15 K, from a machine-learned potential, ±0.5 kcal/mol)**

CC(C)(C)CC(=O)CC(C)(C)C

bond	radicals formed	bond dissociation enthalpy (kcal/mol)
C-C	C[C](C)C + [CH2]C(=O)CC(C)(C)C	80.2
C-C	[CH2]C(C)(C)C + CC(C)(C)C[C]=O	82.3
C-C	[CH3] + C[C](C)CC(=O)CC(C)(C)C	86.0
C-H	CC(C)(C)[CH]C(=O)CC(C)(C)C + [H]	91.9
C-H	[CH2]C(C)(C)CC(=O)CC(C)(C)C + [H]	102.6

CC(C)(C)CC(=O)CCc1ccccc1

bond	radicals formed	bond dissociation enthalpy (kcal/mol)
C-C	[CH2]C(=O)CC(C)(C)C + [CH2]c1ccccc1	73.4
C-C	C[C](C)C + [CH2]C(=O)CCc1ccccc1	81.8
C-C	CC(C)(C)C[C]=O + [CH2]Cc1ccccc1	84.8
C-C	[CH2]C(C)(C)C + O=[C]CCc1ccccc1	84.9
C-C	[CH3] + C[C](C)CC(=O)CCc1ccccc1	86.6
C-H	CC(C)(C)CC(=O)C[CH]c1ccccc1 + [H]	89.3
C-H	CC(C)(C)CC(=O)[CH]Cc1ccccc1 + [H]	91.8
C-H	CC(C)(C)[CH]C(=O)CCc1ccccc1 + [H]	92.8
C-H	[CH2]C(C)(C)CC(=O)CCc1ccccc1 + [H]	102.6
C-C	[CH2]CC(=O)CC(C)(C)C + [c]1ccccc1	104.3
C-H	CC(C)(C)CC(=O)CCc1[c]cccc1 + [H]	112.2
C-H	CC(C)(C)CC(=O)CCc1c[c]ccc1 + [H]	112.5
C-H	CC(C)(C)CC(=O)CCc1cc[c]cc1 + [H]	112.8

CC(C)(C)CC(=O)CCl

bond	radicals formed	bond dissociation enthalpy (kcal/mol)
C-Cl	[CH2]C(=O)CC(C)(C)C + [Cl]	75.8
C-C	CC(C)(C)C[C]=O + [CH2]Cl	78.5
C-C	C[C](C)C + [CH2]C(=O)CCl	79.8
C-C	[CH2]C(C)(C)C + O=[C]CCl	83.6
C-C	[CH3] + C[C](C)CC(=O)CCl	86.0
C-H	CC(C)(C)CC(=O)[CH]Cl + [H]	89.4
C-H	CC(C)(C)[CH]C(=O)CCl + [H]	91.6
C-H	[CH2]C(C)(C)CC(=O)CCl + [H]	102.4